Tautomers, computed (isolated molecules, 298.15 K, machine-learned potential, ±0.5 kcal/mol)

| tautomer A | tautomer B | ΔH (A to B) (kcal/mol) | ΔG (A to B) (kcal/mol) |
| --- | --- | --- | --- |
| CSC1=CNC(=C(C)C)C=N1 | CSc1cnc(C(C)C)cn1 | -23.5 | -22.4 |
| CSc1cnc(C(=N)O)cn1 | CSc1cnc(C(N)=O)cn1 | -13.2 | -13.6 |
| C=C1C=NC(SC)=CN1 | CSc1cnc(C)cn1 | -23.9 | -24.0 |
| CSc1c[nH]c(=N)cn1 | CSc1cnc(N)cn1 | -15.5 | -15.4 |
| CSc1c[nH]c(=S)cn1 | CSc1cnc(S)cn1 | -5.4 | -5.9 |
| C=C1C=NC(C(F)(F)F)=CN1 | Cc1cnc(C(F)(F)F)cn1 | -18.6 | -19.1 |
| CC1=CNC(=Cc2ccccc2)C=N1 | Cc1cnc(Cc2ccccc2)cn1 | -17.3 | -17.6 |
| C=C1C=NC(Cc2ccccc2)=CN1 | Cc1cnc(Cc2ccccc2)cn1 | -21.7 | -22.0 |